Conformers, computed (isolated molecules, atoms numbered as in the SMILES, hydrogens last, machine-learned potential, ±0.4 kJ/mol)

C(=C\[C@]12CCCC[C@H]1CCCOC2)/c1ccncn1:

conformer	shape	ΔE (kJ/mol)
1	C1-C2-C3-C4 -101°; C2-C1-C14-C15 -179°; C2 on C3 equatorial; C13 on C3 axial; C9 on C8 equatorial	0.00
2	C1-C2-C3-C4 98°; C2-C1-C14-C15 -10°; C2 on C3 equatorial; C13 on C3 axial; C9 on C8 equatorial	0.49
3	C1-C2-C3-C4 22°; C2-C1-C14-C15 11°; C2 on C3 equatorial; C13 on C3 axial; C9 on C8 equatorial	1.01
4	C1-C2-C3-C4 -7°; C2-C1-C14-C15 -175°	5.70
5	C1-C2-C3-C4 -100°; C2-C1-C14-C15 16°; C2 on C3 equatorial; C13 on C3 axial; C9 on C8 equatorial	6.86

C(=C\[C@]12CCCC[C@@H]1CCCOC2)/c1ccncn1:

conformer	shape	ΔE (kJ/mol)
1	C1-C2-C3-C4 -123°; C2-C1-C14-C15 179°; C2 on C3 axial; C13 on C3 equatorial; C9 on C8 equatorial	0.00
2	C1-C2-C3-C4 -19°; C2-C1-C14-C15 17°; C2 on C3 axial; C13 on C3 equatorial; C9 on C8 equatorial	4.12
3	C1-C2-C3-C4 -103°; C2-C1-C14-C15 14°; C2 on C3 axial; C13 on C3 equatorial; C9 on C8 equatorial	10.00
4	C1-C2-C3-C4 -64°; C2-C1-C14-C15 178°; C2 on C3 axial; C13 on C3 equatorial; C9 on C8 equatorial	11.52